## Calculated isomers (gas phase, 298.15 K)

### C17H28BNO3 (±1.3 kJ/mol)

isomer	enthalpy above the lowest of these (kJ/mol)
O=C(N[C@@]1(B(O)O)CC[C@@H]2CCC[C@@H]21)[C@H]1CCC[C@H]2CC[C@@H]21	0
O=C(N[C@@]1(B(O)O)CC[C@H]2CCC[C@@H]21)[C@@H]1CCC[C@@H]2CC[C@@H]21	28
O=C(N[C@@]1(B(O)O)CC[C@H]2CCC[C@@H]21)[C@H]1CCC[C@H]2CC[C@@H]21	43

### C12H15NO3 (±3 kJ/mol)

isomer	enthalpy above the lowest of these (kJ/mol)
CO/C(CCC(=O)O)=N/Cc1ccccc1	0
C/N=C(/CCC(=O)O)c1ccc(OC)cc1	30
C/N=C(/CC(=O)O)Cc1ccc(OC)cc1	35
COC(=O)C/N=C(\Cc1ccccc1)OC	48
CO/C(COc1ccccc1)=N/CC(C)=O	111
CO/C(Cc1ccc(OC)cc1)=N/CC=O	138
CO/C(CC=O)=N/Cc1ccc(OC)cc1	143
O=C(CCc1ccccc1)O/N=C/CCO	145
CCCC(=O)O/N=C/c1ccc(OC)cc1	166
COC/C=N/OC(=O)Cc1ccc(C)cc1	196
COC/C=N\OC(=O)CCc1ccccc1	198
CC(=O)CCCCc1ccc([N+](=O)[O-])cc1	243

### C15H28 (±3 kJ/mol)

isomer	enthalpy above the lowest of these (kJ/mol)
CC(C)(C)C1CC[C@@H]2CCCC[C@H]2CC1	0
C1CCCC(CCC2CCCCC2)CC1	16

### C4H7FO3S (±1.7 kJ/mol)

isomer	enthalpy above the lowest of these (kJ/mol)
CSCOC(=O)[C@@H](O)F	0
CS[C@@H](O)C(=O)OCF	7